Relaxed molecules: calculated positions (Å); atoms in the order of the SMILES, hydrogens last

{"atoms": ["C", "P", "C", "C", "C", "C", "C", "O", "H", "H", "H", "H", "H", "H", "H", "H", "H"],
 "positions": [[-1.631, -0.419, 1.794], [-0.173, 0.578, 1.279], [-1.064, 2.101, 0.763], [0.13, -0.155, -0.345], [1.349, -0.6, -0.691], [1.664, -1.202, -1.975], [2.883, -1.622, -2.267], [3.953, -1.99, -2.522], [-2.401, -0.444, 1.021], [-2.057, 0.011, 2.701], [-1.316, -1.437, 2.016], [-1.496, 2.579, 1.643], [-0.363, 2.798, 0.307], [-1.863, 1.884, 0.053], [-0.691, -0.24, -1.055], [2.161, -0.511, 0.022], [0.915, -1.33, -2.743]]}

Bonds of each atom but hydrogen, with their lengths:
C1: P2 1.840, H9 1.091, H10 1.090, H11 1.089
P2: C1 1.840, C3 1.838, C4 1.807
C3: P2 1.838, H12 1.091, H13 1.089, H14 1.091
C4: P2 1.807, C5 1.343, H15 1.089
C5: C4 1.343, C6 1.453, H16 1.084
C6: C5 1.453, C7 1.322, H17 1.080
C7: C6 1.322, O8 1.160
O8: C7 1.160

Double bonds: C4=C5, C6=C7, C7=O8

C4=C5 E: P2 and C6 on opposite sides

SMILES: CP(C)/C=C/C=C=O


{"atoms": ["N", "C", "C", "C", "C", "C", "S", "H", "H", "H", "H", "H", "H", "H", "H", "H", "H", "H"],
 "positions": [[-0.962, 1.458, 0.583], [-1.418, 0.065, 0.534], [-0.421, -0.856, -0.14], [0.172, -0.337, -1.476], [1.474, 0.054, -0.735], [1.029, -0.858, 0.425], [1.374, -0.402, 2.13], [-1.634, 2.019, 1.089], [-0.918, 1.845, -0.351], [-1.552, -0.27, 1.564], [-2.383, -0.048, 0.025], [-0.873, -1.847, -0.191], [-0.37, 0.461, -1.983], [0.332, -1.146, -2.185], [2.42, -0.187, -1.214], [1.472, 1.098, -0.431], [1.46, -1.853, 0.313], [0.796, 0.805, 2.047]]}

Bonds of each atom but hydrogen, with their lengths:
N1: C2 1.467, H8 1.011, H9 1.012
C2: N1 1.467, C3 1.515, H10 1.091, H11 1.097
C3: C2 1.515, C4 1.551, C6 1.556, H12 1.090
C4: C3 1.551, C5 1.548, H13 1.090, H14 1.088
C5: C4 1.548, C6 1.541, H15 1.087, H16 1.087
C6: C3 1.556, C5 1.541, S7 1.798, H17 1.090
S7: C6 1.798, H18 1.341

SMILES: NC[C@H]1CC[C@H]1S


{"atoms": ["O", "C", "N", "C", "O", "C", "B", "O", "O", "C", "Si", "H", "H", "H", "H", "H", "H", "H", "H"],
 "positions": [[0.819, 2.375, 1.708], [0.72, 1.308, 1.16], [1.632, 0.265, 1.309], [1.344, -0.847, 0.555], [2.031, -1.845, 0.486], [0.051, -0.591, -0.18], [0.207, -0.917, -1.73], [-0.523, -0.18, -2.606], [1.019, -1.908, -2.16], [-0.36, 0.838, 0.215], [-2.055, 0.941, 1.033], [2.456, 0.341, 1.882], [-0.651, -1.345, 0.2], [-0.384, -0.459, -3.514], [1.517, -2.297, -1.429], [-0.368, 1.512, -0.643], [-2.419, 2.333, 1.333], [-3.034, 0.337, 0.11], [-2.002, 0.14, 2.273]]}

Bonds of each atom but hydrogen, with their lengths:
O1: C2 1.204
C2: O1 1.204, N3 1.393, C10 1.510
N3: C2 1.393, C4 1.374, H12 1.007
C4: N3 1.374, O5 1.214, C6 1.509
O5: C4 1.214
C6: C4 1.509, B7 1.592, C10 1.539, H13 1.098
B7: C6 1.592, O8 1.358, O9 1.351
O8: B7 1.358, H14 0.960
O9: B7 1.351, H15 0.966
C10: C2 1.510, C6 1.539, Si11 1.885, H16 1.091
Si11: C10 1.885, H17 1.470, H18 1.475, H19 1.477

Double bonds: O1=C2, C4=O5

C6 [C@H]: H13, B7, C10 anticlockwise seen from C4

SMILES: O=C1NC(=O)[C@H](B(O)O)[C@H]1[SiH3]


{"atoms": ["O", "C", "C", "C", "C", "C", "C", "C", "C", "C", "C", "N", "O", "O", "C", "C", "H", "H", "H", "H", "H", "H", "H", "H", "H", "H", "H"],
 "positions": [[0.511, -4.968, -1.089], [0.209, -3.795, -1.103], [1.131, -2.712, -1.451], [0.711, -1.439, -1.436], [1.541, -0.279, -1.764], [0.894, 0.919, -2.427], [1.332, 1.026, -1.005], [0.349, 1.098, 0.111], [0.645, 0.481, 1.33], [-0.245, 0.541, 2.392], [-1.436, 1.229, 2.217], [-2.384, 1.299, 3.337], [-2.078, 0.726, 4.372], [-3.419, 1.924, 3.164], [-1.763, 1.852, 1.026], [-0.859, 1.78, -0.027], [-0.816, -3.47, -0.843], [2.145, -2.985, -1.713], [-0.322, -1.241, -1.16], [2.56, -0.5, -2.048], [1.462, 1.437, -3.184], [-0.166, 0.841, -2.621], [2.247, 1.578, -0.829], [1.576, -0.057, 1.44], [-0.035, 0.066, 3.337], [-2.699, 2.381, 0.937], [-1.093, 2.266, -0.964]]}

Bonds of each atom but hydrogen, with their lengths:
O1: C2 1.211
C2: O1 1.211, C3 1.464, H17 1.106
C3: C2 1.464, C4 1.341, H18 1.082
C4: C3 1.341, C5 1.464, H19 1.087
C5: C4 1.464, C6 1.514, C7 1.524, H20 1.081
C6: C5 1.514, C7 1.492, H21 1.079, H22 1.080
C7: C5 1.524, C6 1.492, C8 1.489, H23 1.083
C8: C7 1.489, C9 1.398, C16 1.394
C9: C8 1.398, C10 1.387, H24 1.081
C10: C9 1.387, C11 1.387, H25 1.078
C11: C10 1.387, N12 1.469, C15 1.383
N12: C11 1.469, O13 1.222, O14 1.221
O13: N12 1.222
O14: N12 1.221
C15: C11 1.383, C16 1.390, H26 1.079
C16: C8 1.394, C15 1.390, H27 1.081

Double bonds: O1=C2, C3=C4, N12=O13
Aromatic bonds: C8:C9, C8:C16, C9:C10, C10:C11, C11:C15, C15:C16

C3=C4 E: C2 and C5 on opposite sides

SMILES: O=C/C=C/[C@H]1C[C@H]1c1ccc([N+](=O)[O-])cc1


{"atoms": ["C", "N", "C", "C", "N", "C", "C", "O", "C", "O", "O", "H", "H", "H", "H", "H", "H", "H", "H", "H", "H", "H", "H"],
 "positions": [[0.171, -1.844, 1.047], [0.027, -1.156, -0.223], [-0.653, -1.965, -1.216], [-0.459, 0.201, -0.093], [0.574, 1.033, 0.482], [1.583, 1.389, -0.431], [2.233, 2.686, -0.365], [1.294, 2.41, -1.415], [-1.706, 0.366, 0.779], [-1.817, 1.133, 1.699], [-2.7, -0.452, 0.387], [-0.796, -2.15, 1.473], [0.681, -1.191, 1.752], [0.773, -2.739, 0.901], [-0.058, -2.858, -1.398], [-0.728, -1.41, -2.15], [-1.659, -2.274, -0.913], [-0.749, 0.531, -1.099], [0.173, 1.828, 0.961], [2.11, 0.54, -0.844], [3.262, 2.797, -0.683], [1.889, 3.401, 0.374], [-3.445, -0.276, 0.976]]}

Bonds of each atom but hydrogen, with their lengths:
C1: N2 1.452, H12 1.100, H13 1.088, H14 1.088
N2: C1 1.452, C3 1.450, C4 1.447
C3: N2 1.450, H15 1.088, H16 1.089, H17 1.095
C4: N2 1.447, N5 1.446, C9 1.531, H18 1.098
N5: C4 1.446, C6 1.407, H19 1.011
C6: N5 1.407, C7 1.452, O8 1.447, H20 1.081
C7: C6 1.452, O8 1.435, H21 1.083, H22 1.084
O8: C6 1.447, C7 1.435
C9: C4 1.531, O10 1.203, O11 1.346
O10: C9 1.203
O11: C9 1.346, H23 0.966

Double bond: C9=O10

C4 [C@H]: H18, N5, C9 anticlockwise seen from N2

SMILES: CN(C)[C@H](N[C@@H]1CO1)C(=O)O


{"atoms": ["O", "C", "O", "C", "C", "C", "F", "C", "H", "H", "H", "H", "H"],
 "positions": [[-0.499, 0.84, -2.442], [-0.155, 1.153, -1.33], [0.121, 2.42, -0.968], [0.011, 0.204, -0.221], [0.327, 0.341, 1.077], [0.06, -1.116, 1.358], [1.121, -1.834, 1.863], [-0.193, -1.293, -0.166], [-0.012, 2.962, -1.756], [0.605, 1.178, 1.699], [-0.805, -1.313, 1.989], [-1.171, -1.668, -0.458], [0.591, -1.872, -0.645]]}

Bonds of each atom but hydrogen, with their lengths:
O1: C2 1.205
C2: O1 1.205, O3 1.346, C4 1.469
O3: C2 1.346, H9 0.966
C4: C2 1.469, C5 1.343, C8 1.512
C5: C4 1.343, C6 1.508, H10 1.079
C6: C5 1.508, F7 1.377, C8 1.555, H11 1.089
F7: C6 1.377
C8: C4 1.512, C6 1.555, H12 1.087, H13 1.086

Double bonds: O1=C2, C4=C5

C6 [C@H]: H11, F7, C8 anticlockwise seen from C5

SMILES: O=C(O)C1=C[C@H](F)C1


{"atoms": ["O", "C", "C", "C", "O", "C", "C", "C", "C", "F", "C", "C", "C", "Si", "H", "H", "H", "H", "H", "H", "H", "H", "H", "H", "H"],
 "positions": [[0.139, 1.187, 1.255], [-0.79, 0.433, 1.497], [-1.339, -0.546, 0.547], [-0.872, -0.805, -0.691], [-1.421, -1.864, -1.344], [0.184, -0.095, -1.438], [0.152, 1.29, -1.603], [1.122, 1.931, -2.358], [2.126, 1.17, -2.933], [3.069, 1.789, -3.656], [2.191, -0.203, -2.79], [1.204, -0.834, -2.042], [-1.427, 0.418, 2.863], [-0.656, -0.904, 3.96], [-2.148, -1.173, 0.893], [-1.122, -1.848, -2.257], [-0.631, 1.864, -1.132], [1.113, 3.001, -2.499], [2.999, -0.755, -3.246], [1.245, -1.906, -1.904], [-2.498, 0.221, 2.795], [-1.265, 1.387, 3.332], [-0.931, -2.243, 3.404], [0.8, -0.699, 4.041], [-1.245, -0.815, 5.31]]}

Bonds of each atom but hydrogen, with their lengths:
O1: C2 1.221
C2: O1 1.221, C3 1.470, C13 1.507
C3: C2 1.470, C4 1.348, H15 1.080
C4: C3 1.348, O5 1.360, C6 1.476
O5: C4 1.360, H16 0.961
C6: C4 1.476, C7 1.395, C12 1.397
C7: C6 1.395, C8 1.386, H17 1.079
C8: C7 1.386, C9 1.385, H18 1.079
C9: C8 1.385, F10 1.340, C11 1.382
F10: C9 1.340
C11: C9 1.382, C12 1.390, H19 1.080
C12: C6 1.397, C11 1.390, H20 1.082
C13: C2 1.507, Si14 1.883, H21 1.091, H22 1.089
Si14: C13 1.883, H23 1.476, H24 1.473, H25 1.476

Double bonds: O1=C2, C3=C4
Aromatic bonds: C6:C7, C6:C12, C7:C8, C8:C9, C9:C11, C11:C12

C3=C4 E: C2 and O5 on opposite sides

SMILES: O=C(/C=C(/O)c1ccc(F)cc1)C[SiH3]


{"atoms": ["C", "C", "O", "N", "C", "N", "C", "C", "O", "H", "H", "H", "H", "H", "H", "H", "H", "H", "H"],
 "positions": [[1.688, 0.336, 2.595], [1.047, -0.108, 1.308], [1.702, -0.529, 0.364], [-0.306, -0.027, 1.244], [-0.944, -0.384, 0.025], [-2.089, 0.422, -0.367], [-0.836, 0.511, -1.138], [-0.636, -0.141, -2.47], [0.736, -0.425, -2.652], [2.421, 1.107, 2.368], [2.217, -0.509, 3.029], [0.97, 0.72, 3.316], [-0.846, 0.378, 1.986], [-0.977, -1.448, -0.177], [-2.763, -0.165, -0.847], [-0.31, 1.446, -0.988], [-1.243, -1.055, -2.517], [-0.942, 0.506, -3.291], [1.112, -0.635, -1.786]]}

Bonds of each atom but hydrogen, with their lengths:
C1: C2 1.505, H10 1.088, H11 1.087, H12 1.088
C2: C1 1.505, O3 1.224, N4 1.357
O3: C2 1.224
N4: C2 1.357, C5 1.421, H13 1.003
C5: N4 1.421, N6 1.454, C7 1.471, H14 1.084
N6: C5 1.454, C7 1.474, H15 1.015
C7: C5 1.471, N6 1.474, C8 1.496, H16 1.083
C8: C7 1.496, O9 1.413, H17 1.098, H18 1.089
O9: C8 1.413, H19 0.967

Double bond: C2=O3

SMILES: CC(=O)N[C@H]1N[C@@H]1CO